## Computed bonds broken and formed (isolated molecules, 298.15 K, bond dissociation enthalpies in kJ/mol, ±2 kJ/mol)

CC(=O)C(C)CC1CC1 + hydrogen bromide (Br) → bromomethane (CBr) + CC(=O)CCC1CC1
Broken: C-C in CC(=O)C(C)CC1CC1 340, Br-H in hydrogen bromide (Br) 365
Formed: C-Br in bromomethane (CBr) 294, C-H in CC(=O)CCC1CC1 386
ΔH = 705 - 680 = 25 kJ/mol